## Calculated geometry (gas phase, Å, at the energy minimum)

### CCCOC(=O)[C@@H](O)C(F)(F)F, C6H9F3O3

Rotational constants (GHz): 1.425, 0.671, 0.539

21
CCCOC(=O)[C@@H](O)C(F)(F)F
C 0.256 -2.443 0.181
F 0.702 -2.105 -1.031
C -0.904 1.191 -2.087
H -0.202 1.674 -2.767
H -0.012 -1.494 2.923
C -0.883 1.858 -0.720
C 0.925 -1.609 1.275
H 1.239 2.265 -0.717
O 0.597 -2.128 2.522
O -0.230 0.326 2.043
H -0.631 0.140 -2.016
H -1.604 1.389 -0.050
F 0.507 -3.735 0.360
H -1.896 1.251 -2.531
F -1.070 -2.276 0.188
H -1.172 2.907 -0.805
H 2.001 -1.668 1.103
H 0.483 2.325 0.895
C 0.483 1.826 -0.071
C 0.472 -0.156 1.189
O 0.937 0.462 0.117

### CC(=O)NCC#CCCc1ccccc1, C13H15NO

Rotational constants (GHz): 0.814, 0.415, 0.301

30
CC(=O)NCC#CCCc1ccccc1
H -0.104 2.181 2.805
H -2.145 -1.576 -3.603
C -1.880 -0.620 0.834
H 2.187 -1.461 -2.277
H -2.379 -1.413 0.294
H 1.580 -1.166 2.752
H 1.428 0.282 3.742
C 2.402 0.218 0.487
C -0.642 -0.858 1.425
C -0.598 1.393 2.251
H -3.437 0.820 0.487
C -1.831 1.638 1.658
H 2.386 1.676 1.983
C 0.014 0.144 2.138
C -2.476 0.632 0.944
H 2.245 0.225 -2.744
C -0.248 -0.679 -3.289
C 2.487 0.593 1.897
H -0.161 -0.241 -1.277
H -2.080 0.141 -3.975
H -0.177 -1.830 1.328
C 2.210 -0.105 -0.658
C 1.819 -0.468 -2.017
C -1.755 -0.618 -3.267
O 0.383 -0.930 -4.303
H -2.155 -0.386 -2.282
H -2.290 2.612 1.754
H 3.464 0.328 2.302
N 0.369 -0.437 -2.108
C 1.381 -0.095 2.719

### O=[N+]([O-])COCc1ccncc1, C7H8N2O3

Rotational constants (GHz): 2.110, 0.491, 0.466

20
O=[N+]([O-])COCc1ccncc1
H -1.248 0.842 -1.882
H -2.161 -2.830 1.257
N 1.303 2.804 0.383
H -0.332 2.510 1.639
C -0.453 0.785 -1.143
N -0.248 -3.161 0.581
C 0.761 -1.376 -0.672
O 2.106 3.052 1.266
C -1.454 -1.124 0.162
H 0.487 1.053 -1.625
O -0.805 1.774 -0.168
H 1.629 -1.010 -1.204
C -1.339 -2.397 0.702
C 0.116 1.951 0.824
O 1.376 3.159 -0.778
H 0.572 1.032 1.191
C -0.378 -0.593 -0.546
H 1.654 -3.272 -0.186
C 0.776 -2.645 -0.099
H -2.363 -0.553 0.296

### Oc1ccnc(S)c1, C5H5NOS

Rotational constants (GHz): 3.608, 1.233, 0.919

13
Oc1ccnc(S)c1
N 0.543 -1.480 0.367
C 1.116 -0.524 1.110
S -1.133 -2.310 -1.521
H 1.323 1.559 1.626
C 0.836 0.826 1.002
H 1.843 -0.868 1.833
H -1.452 0.519 -1.479
O -0.384 2.537 -0.053
C -0.354 -1.080 -0.529
H -0.466 -3.317 -0.949
C -0.717 0.253 -0.730
H -1.050 2.668 -0.733
C -0.106 1.217 0.055

### CC(=O)CCO/C=C\C(C)(C)C, C10H18O2

Rotational constants (GHz): 1.499, 0.519, 0.457

30
CC(=O)CCO/C=C\C(C)(C)C
H -0.952 -0.100 -1.450
C -1.394 -3.228 -0.067
H 1.076 -2.373 -0.846
H 0.640 1.893 2.210
O 2.893 1.833 0.735
C 2.088 1.756 -1.508
H 2.961 1.139 -1.702
H 0.247 3.312 -0.458
H -0.823 2.789 1.730
C -1.226 0.228 1.413
H -0.992 -3.795 -0.908
C 0.024 2.204 1.364
H 2.105 2.643 -2.143
H 1.075 -0.817 -0.002
C 0.859 3.002 0.388
C 2.045 2.164 -0.064
H -1.678 0.684 2.288
H -2.123 -1.581 1.746
O -0.445 1.058 0.662
C 0.660 -1.823 0.001
C -0.869 -1.794 -0.092
H -0.867 -1.677 -2.253
H 1.245 3.888 0.892
H 1.176 1.206 -1.745
C -1.292 -1.133 -1.408
H -2.482 -3.245 -0.135
H -1.101 -3.733 0.855
C -1.451 -1.045 1.087
H 0.979 -2.318 0.918
H -2.378 -1.139 -1.508

### CC(=O)NC[C@@H](CCF)N(C)C, C8H17FN2O

Rotational constants (GHz): 1.108, 0.514, 0.407

29
CC(=O)NC[C@@H](CCF)N(C)C
H -0.009 -1.954 -2.566
C 0.204 0.104 -0.699
H -2.966 1.590 3.512
N -0.106 -1.320 -0.524
H 0.436 1.849 0.557
H -0.680 0.538 -1.171
H -1.218 -0.418 1.321
F 0.275 1.865 -3.062
H 1.306 0.444 1.133
H 0.681 -3.125 0.142
C 1.026 -2.116 -0.079
H -2.813 -0.068 2.891
H 1.449 -1.699 0.833
H 1.466 -0.326 -2.409
C -0.701 -1.902 -1.714
O -0.507 2.267 2.826
H 1.823 -2.191 -0.831
C 0.372 0.768 0.662
H 2.342 0.305 -1.022
H 2.260 1.983 -2.792
H -1.028 -2.916 -1.489
H 1.250 2.559 -1.452
H -1.923 0.441 4.338
C -2.284 0.758 3.361
H -1.568 -1.316 -2.014
C 1.368 1.778 -2.203
N -0.761 0.461 1.497
C -1.107 1.241 2.548
C 1.415 0.397 -1.593